Calculated reaction enthalpies from bond strengths (gas phase, 298.15 K, bond dissociation enthalpies in kcal/mol, machine-learned potential, ±0.5 kcal/mol):

CC(=O)c1[nH]ccc1C + O (water) -> Cc1cc[nH]c1C(=O)O + C (methane)
Broken: C-C in CC(=O)c1[nH]ccc1C 86.1, O-H in O (water) 118.6
Formed: C-O in Cc1cc[nH]c1C(=O)O 109.5, C-H in C (methane) 104.7
ΔH = 204.7 - 214.2 = -9.5 kcal/mol

NC(=O)c1cc2ccc(O)cc2o1 + OO (hydrogen peroxide) -> Oc1ccc2cc(O)oc2c1 + NC(=O)O
Broken: C-C in NC(=O)c1cc2ccc(O)cc2o1 110.1, O-O in OO (hydrogen peroxide) 50.1
Formed: C-O in Oc1ccc2cc(O)oc2c1 119.3, C-O in NC(=O)O 109.2
ΔH = 160.2 - 228.5 = -68.3 kcal/mol

FC(F)(F)c1ccon1 + [H][H] (hydrogen) -> F (hydrogen fluoride) + FC(F)c1ccon1
Broken: F-C in FC(F)(F)c1ccon1 125.5, H-H in [H][H] (hydrogen) 104.1
Formed: F-H in F (hydrogen fluoride) 136.3, C-H in FC(F)c1ccon1 103.7
ΔH = 229.6 - 240.0 = -10.4 kcal/mol